**Calculated proton affinities of O=COCc1cccs1 (gas phase, 298.15 K, from a machine-learned potential, ±0.5 kcal/mol)**

ion formed        atom  proton affinity (kcal/mol)
[OH+]=COCc1cccs1  O     195.0